Computed conformers (isolated molecules, atoms numbered as in the SMILES, hydrogens last, from a machine-learned potential, ±0.4 kJ/mol):

CSc1nnn(C(N)=O)n1

conformer: shape | energy above the lowest (kJ/mol)
1: C1-S2-C3-N4 -179°; N5-N6-C7-N8 -1°; N6-C7-N8-H14 1° | 0.00
2: C1-S2-C3-N4 1°; N5-N6-C7-N8 180°; N6-C7-N8-H14 0° | 1.26
3: C1-S2-C3-N4 0°; N5-N6-C7-N8 1°; N6-C7-N8-H14 -2° | 2.88
4: C1-S2-C3-N4 -180°; N5-N6-C7-N8 -180°; N6-C7-N8-H14 -1° | 3.69

O=C(C[SiH3])C[C@@H](O)Cl

1: O1-C2-C3-Si4 -96°; O1-C2-C5-C6 37°; C2-C5-C6-O7 -58°; C5-C6-O7-H17 44°; hydrogen bond O7-H···O1 1.89 Å | 0.00
2: O1-C2-C3-Si4 103°; O1-C2-C5-C6 47°; C2-C5-C6-O7 -60°; C5-C6-O7-H17 41°; hydrogen bond O7-H···O1 1.90 Å | 3.58
3: O1-C2-C3-Si4 10°; O1-C2-C5-C6 40°; C2-C5-C6-O7 -59°; C5-C6-O7-H17 44°; hydrogen bond O7-H···O1 1.91 Å | 7.95
4: O1-C2-C3-Si4 95°; O1-C2-C5-C6 -34°; C2-C5-C6-O7 171°; C5-C6-O7-H17 -178° | 12.35
5: O1-C2-C3-Si4 -101°; O1-C2-C5-C6 -57°; C2-C5-C6-O7 174°; C5-C6-O7-H17 -178° | 14.71

O=C(O)Cc1cc(-c2ccc(Cl)cc2)no1

1: O1-C2-O3-H17 0°; O1-C2-C4-C5 -3°; C2-C4-C5-C6 0°; C6-C7-C8-C9 -168° | 0.00
2: O1-C2-O3-H17 0°; O1-C2-C4-C5 10°; C2-C4-C5-C6 -98°; C6-C7-C8-C9 -9° | 3.92
3: O1-C2-O3-H17 -1°; O1-C2-C4-C5 140°; C2-C4-C5-C6 114°; C6-C7-C8-C9 -15° | 5.30
4: O1-C2-O3-H17 178°; O1-C2-C4-C5 -141°; C2-C4-C5-C6 111°; C6-C7-C8-C9 -14° | 14.27